Geometry of CCc1nsc(O)n1, C4H6N2OS, calculated (isolated molecules, Å, at the energy minimum)

14
CCc1nsc(O)n1
C 1.6199 -1.4989 0.2169
C -0.6953 1.2111 0.3576
H 2.7328 -1.7603 -1.2457
H -1.0258 0.7353 -1.7272
H -1.2732 1.4538 1.2463
H -2.1869 1.8839 -1.0557
O 2.5704 -2.1979 -0.4018
C 0.1283 0.0041 0.6599
N -0.0192 -0.6552 1.7837
N 1.0474 -0.4379 -0.2643
C -1.6093 0.9862 -0.8438
H -0.0198 2.0434 0.1550
H -2.3050 0.1709 -0.6503
S 1.0356 -1.9385 1.7694

Rotational constants (GHz): 3.447, 1.270, 0.986